## Geometry of C=CCOC(=O)c1cccc(O)c1, C10H10O3, calculated (gas phase, Å, at the energy minimum)

Rotational constants (GHz): 2.229, 0.356, 0.311

23
C=CCOC(=O)c1cccc(O)c1
C -1.14 -4.15 -1.86
C -1.59 -3.00 -1.37
C -1.15 -2.45 -0.06
O -0.62 -1.13 -0.31
C -0.23 -0.48 0.79
O -0.29 -0.94 1.91
C 0.31 0.88 0.49
C 0.38 1.37 -0.81
C 0.90 2.64 -1.02
C 1.33 3.42 0.04
C 1.25 2.92 1.34
O 1.69 3.72 2.35
C 0.74 1.65 1.56
H -0.40 -4.74 -1.33
H -1.50 -4.55 -2.80
H -2.33 -2.43 -1.91
H -0.37 -3.07 0.39
H -1.97 -2.36 0.64
H 0.05 0.76 -1.64
H 0.96 3.04 -2.03
H 1.73 4.41 -0.11
H 1.58 3.26 3.18
H 0.67 1.24 2.56